Calculated conformers (gas phase, atoms numbered as in the SMILES, hydrogens last, machine-learned potential, ±0.1 kcal/mol):

COC(=O)[C@@H](O)[P@](C)[C@H]1CC[C@@H](O)CC1

| conformer | shape | relative energy (kcal/mol) |
| --- | --- | --- |
| 1 | C1-O2-C3-O4 -1°; O2-C3-C5-O6 168°; C3-C5-O6-H20 16°; C3-C5-P7-C8 179°; C5-P7-C9-C10 46°; P7 on C9 equatorial; O13 on C12 axial; hydrogen bond O6-H···O4 2.07 Å | 0.00 |
| 2 | C1-O2-C3-O4 -1°; O2-C3-C5-O6 171°; C3-C5-O6-H20 5°; C3-C5-P7-C8 -61°; C5-P7-C9-C10 -52°; P7 on C9 equatorial; O13 on C12 axial; hydrogen bond O6-H···O4 2.01 Å | 0.19 |
| 3 | C1-O2-C3-O4 -3°; O2-C3-C5-O6 162°; C3-C5-O6-H20 15°; C3-C5-P7-C8 -89°; C5-P7-C9-C10 -80°; P7 on C9 equatorial; O13 on C12 axial; hydrogen bond O6-H···O4 2.06 Å | 0.50 |
| 4 | C1-O2-C3-O4 -1°; O2-C3-C5-O6 158°; C3-C5-O6-H20 14°; C3-C5-P7-C8 69°; C5-P7-C9-C10 -60°; P7 on C9 equatorial; O13 on C12 axial; hydrogen bond O6-H···O4 2.10 Å | 0.93 |
| 5 | C1-O2-C3-O4 -1°; O2-C3-C5-O6 168°; C3-C5-O6-H20 17°; C3-C5-P7-C8 179°; C5-P7-C9-C10 46°; P7 on C9 equatorial; O13 on C12 axial; hydrogen bond O6-H···O4 2.08 Å | 0.94 |

C#C[C@@H]1CC[C@@H](CN)C[C@H]1OC(C)=O

| conformer | shape | relative energy (kcal/mol) |
| --- | --- | --- |
| 1 | C5-C6-C7-N8 -63°; C6-C7-N8-H24 -70°; C9-C10-O11-C12 -86°; C10-O11-C12-C13 -179°; C2 on C3 equatorial; C7 on C6 equatorial; O11 on C10 equatorial | 0.00 |
| 2 | C5-C6-C7-N8 -62°; C6-C7-N8-H24 75°; C9-C10-O11-C12 -86°; C10-O11-C12-C13 -179°; C2 on C3 equatorial; C7 on C6 equatorial; O11 on C10 equatorial | 0.24 |
| 3 | C5-C6-C7-N8 -173°; C6-C7-N8-H24 171°; C9-C10-O11-C12 -86°; C10-O11-C12-C13 -178°; C2 on C3 equatorial; C7 on C6 equatorial; O11 on C10 equatorial | 0.46 |
| 4 | C5-C6-C7-N8 63°; C6-C7-N8-H24 60°; C9-C10-O11-C12 -86°; C10-O11-C12-C13 -179°; C2 on C3 equatorial; C7 on C6 equatorial; O11 on C10 equatorial | 0.78 |
| 5 | C5-C6-C7-N8 -173°; C6-C7-N8-H24 71°; C9-C10-O11-C12 67°; C10-O11-C12-C13 179°; C2 on C3 equatorial; C7 on C6 equatorial; O11 on C10 equatorial | 2.22 |

C=C(/C=C\c1ccco1)CCl

| conformer | shape | relative energy (kcal/mol) |
| --- | --- | --- |
| 1 | C1-C2-C3-C4 -57°; C3-C4-C5-C6 -11°; C1-C2-C10-Cl11 115° | 0.00 |
| 2 | C1-C2-C3-C4 55°; C3-C4-C5-C6 -2°; C1-C2-C10-Cl11 113° | 0.10 |
| 3 | C1-C2-C3-C4 48°; C3-C4-C5-C6 -177°; C1-C2-C10-Cl11 114° | 0.16 |
| 4 | C1-C2-C3-C4 113°; C3-C4-C5-C6 178°; C1-C2-C10-Cl11 112° | 0.30 |